# Letter cut from germanium, Ge12H22, heated, 1.5 ps at each temperature, calculated

| temperature (K) | bonds left from before heating | pieces | outcome |
| --- | --- | --- | --- |
| 300 | 100% | 1 | holds its shape |
| 700 | 100% | 1 | holds its shape |
| 1100 | 100% | 1 | bends but holds |
| 1600 | 100% | 1 | bends but holds |
| 2200 | 100% | 1 | holds its shape |

Relaxed (Å):
Ge -2.87 0.05 8.63
Ge -2.76 -0.03 13.95
Ge -1.46 -1.35 7.28
Ge -1.37 -1.45 12.60
Ge -1.44 1.43 9.99
Ge -1.38 1.39 15.31
Ge -0.04 0.03 5.92
Ge 0.01 -0.03 11.24
Ge -0.06 2.85 8.63
Ge 0.03 2.76 13.93
Ge 1.34 1.44 7.28
Ge 1.45 1.35 12.59
H -3.75 0.91 7.73
H -3.77 -0.79 9.53
H -3.61 0.84 13.02
H -3.70 -0.85 14.82
H -2.29 -2.29 6.42
H -0.59 -2.20 8.21
H -2.22 -2.34 11.70
H -0.52 -2.34 13.50
H -2.27 2.26 10.97
H -2.24 2.25 16.23
H -0.49 0.50 16.18
H 0.82 -0.84 5.00
H -0.92 0.91 5.04
H 0.84 -0.86 10.25
H 0.79 3.75 9.53
H -0.91 3.74 7.72
H 0.87 3.70 14.80
H -0.83 3.61 13.01
H 2.20 0.58 8.20
H 2.27 2.28 6.40
H 2.33 0.50 13.50
H 2.34 2.19 11.69

* * *

# Spider cut from gallium nitride, Ga16N16, heated, 1.5 ps at each temperature

| temperature (K) | bonds left from before heating | pieces | outcome |
| --- | --- | --- | --- |
| 300 | 100% | 1 | bends but holds |
| 700 | 90% | 2 | loses a piece |
| 1100 | 88% | 2 | loses a piece |
| 1600 | 85% | 2 | loses a piece |
| 2200 | 88% | 2 | loses a piece |

Pieces at the end of 700 K: Ga16N14 and N2

* * *

# Spider cut from germanium, Ge23H24, heated, 1.5 ps at each temperature

| temperature (K) | bonds left from before heating | pieces | outcome |
| --- | --- | --- | --- |
| 300 | 100% | 1 | holds its shape |
| 700 | 100% | 1 | holds its shape |
| 1100 | 100% | 1 | holds its shape |
| 1600 | 100% | 1 | holds its shape |
| 2200 | 97% | 1 | holds its shape |